A relaxed molecule, computed positions (Å). Atoms in the order of the SMILES, hydrogens last

{"atoms": ["C", "C", "C", "C", "C", "C", "C", "C", "C", "C", "C", "C", "C", "C", "H", "H", "H", "H", "H", "H", "H", "H", "H", "H", "H", "H", "H", "H"],
 "positions": [[1.739, -2.877, -0.765], [1.217, -1.778, -1.343], [1.374, -0.444, -0.753], [2.349, -0.337, 0.455], [3.006, -1.581, 0.87], [2.65, -2.777, 0.361], [0.869, -0.172, 0.631], [0.314, 1.199, 0.935], [-1.087, 1.364, 0.413], [-1.328, 2.001, -0.803], [-2.62, 2.107, -1.308], [-3.692, 1.576, -0.6], [-3.463, 0.94, 0.616], [-2.17, 0.836, 1.116], [1.573, -3.848, -1.209], [0.675, -1.858, -2.275], [1.338, 0.396, -1.434], [2.931, 0.572, 0.537], [3.808, -1.515, 1.594], [3.133, -3.677, 0.717], [0.36, -1.003, 1.104], [0.965, 1.953, 0.486], [0.332, 1.365, 2.015], [-0.499, 2.423, -1.356], [-2.789, 2.607, -2.252], [-4.696, 1.661, -0.989], [-4.291, 0.527, 1.174], [-1.999, 0.342, 2.064]]}

Bonds of each atom but hydrogen, with their lengths:
C1: C2 1.347, C6 1.452, H15 1.081
C2: C1 1.347, C3 1.467, H16 1.081
C3: C2 1.467, C4 1.556, C7 1.498, H17 1.082
C4: C3 1.556, C5 1.467, C7 1.500, H18 1.082
C5: C4 1.467, C6 1.348, H19 1.082
C6: C1 1.452, C5 1.348, H20 1.082
C7: C3 1.498, C4 1.500, C8 1.510, H21 1.083
C8: C7 1.510, C9 1.504, H22 1.093, H23 1.093
C9: C8 1.504, C10 1.394, C14 1.395
C10: C9 1.394, C11 1.391, H24 1.082
C11: C10 1.391, C12 1.390, H25 1.082
C12: C11 1.390, C13 1.391, H26 1.080
C13: C12 1.391, C14 1.390, H27 1.081
C14: C9 1.395, C13 1.390, H28 1.083

Double bonds: C1=C2, C5=C6
Aromatic bonds: C9:C10, C9:C14, C10:C11, C11:C12, C12:C13, C13:C14

C4 [C@H]: H18, C5, C7 anticlockwise seen from C3

SMILES: C1=C[C@@H]2[C@H](C=C1)[C@H]2Cc1ccccc1